Relaxed molecules: calculated positions (Å); atoms in the order of the SMILES, hydrogens last

**CC[C@@H](O)CCc1ccccc1**

atom x y z
C1 -2.37 1.28 1.83
C2 -1.21 0.60 2.53
C3 -0.18 0.00 1.58
O4 0.95 -0.49 2.31
C5 -0.73 -1.18 0.80
C6 0.30 -1.81 -0.14
C7 0.77 -0.84 -1.20
C8 2.01 -0.20 -1.09
C9 2.42 0.72 -2.04
C10 1.60 1.02 -3.12
C11 0.36 0.39 -3.25
C12 -0.04 -0.53 -2.29
H13 -3.03 1.77 2.54
H14 -2.02 2.03 1.12
H15 -2.98 0.56 1.27
H16 -1.56 -0.18 3.20
H17 -0.70 1.34 3.16
H18 0.14 0.78 0.88
H19 1.28 0.23 2.86
H20 -1.06 -1.93 1.52
H21 -1.60 -0.86 0.23
H22 -0.15 -2.67 -0.62
H23 1.15 -2.16 0.44
H24 2.64 -0.43 -0.24
H25 3.38 1.21 -1.94
H26 1.92 1.74 -3.87
H27 -0.28 0.62 -4.09
H28 -1.00 -1.02 -2.39

**CC#Cc1cccc(/C=C/CCl)c1**

atom x y z
C1 -4.90 1.35 1.61
C2 -3.49 1.03 1.47
C3 -2.32 0.76 1.34
C4 -0.93 0.45 1.19
C5 -0.07 0.47 2.29
C6 1.28 0.17 2.11
C7 1.78 -0.16 0.86
C8 0.93 -0.20 -0.25
C9 1.40 -0.56 -1.59
C10 2.58 -1.10 -1.90
C11 2.95 -1.44 -3.30
Cl12 4.37 -0.46 -3.83
C13 -0.42 0.11 -0.07
H14 -5.04 2.41 1.80
H15 -5.45 1.09 0.71
H16 -5.34 0.80 2.45
H17 -0.45 0.73 3.26
H18 1.95 0.20 2.96
H19 2.83 -0.37 0.75
H20 0.69 -0.37 -2.40
H21 3.32 -1.31 -1.14
H22 2.15 -1.23 -4.00
H23 3.27 -2.47 -3.40
H24 -1.09 0.10 -0.92